Electron affinities of radicals (computed, gas phase, 298.15 K, from a machine-learned potential, ±2 kJ/mol):

| radical | anion | electron affinity (kJ/mol) |
| --- | --- | --- |
| CC(C)(C)C1=CC=C(C=O)[N]1 | CC(C)(C)c1ccc(C=O)[n-]1 | 277 |
| CC(C)c1ccc(C=Cc2nc([Si](C)(C)C)ns2)nc1[NH] | CC(C)c1ccc(C=Cc2nc([Si](C)(C)C)ns2)nc1[NH-] | 240 |
| CC(C)(C)CC([O])C[N+](=O)[O-] | CC(C)(C)CC([O-])C[N+](=O)[O-] | 276 |